# Calculated conformers (gas phase, atoms numbered as in the SMILES, hydrogens last, ±0.4 kJ/mol)

## C=CCCC(=O)/N=C/CC(=O)O

conformer: shape | ΔE (kJ/mol)
- 1: C1-C2-C3-C4 -121°; C2-C3-C4-C5 61°; C3-C4-C5-O6 -119°; C4-C5-N7-C8 -122°; N7-C8-C9-C10 -122° | 0.00
- 2: C1-C2-C3-C4 -5°; C2-C3-C4-C5 -70°; C3-C4-C5-O6 -36°; C4-C5-N7-C8 -125°; N7-C8-C9-C10 -121° | 3.90
- 3: C1-C2-C3-C4 114°; C2-C3-C4-C5 61°; C3-C4-C5-O6 -136°; C4-C5-N7-C8 -131°; N7-C8-C9-C10 -122° | 6.29
- 4: C1-C2-C3-C4 -118°; C2-C3-C4-C5 -178°; C3-C4-C5-O6 -6°; C4-C5-N7-C8 -150°; N7-C8-C9-C10 -9°; hydrogen bond O12-H···N7 1.76 Å | 6.85
- 5: C1-C2-C3-C4 0°; C2-C3-C4-C5 180°; C3-C4-C5-O6 0°; C4-C5-N7-C8 -178°; N7-C8-C9-C10 0°; hydrogen bond O12-H···N7 1.75 Å | 8.28

## C=CCCC(=O)/N=C\CC(=O)O

- 1: C1-C2-C3-C4 111°; C2-C3-C4-C5 -69°; C3-C4-C5-O6 -34°; C4-C5-N7-C8 -126°; N7-C8-C9-C10 -101°; hydrogen bond O12-H···O6 1.76 Å | 0.00
- 2: C1-C2-C3-C4 8°; C2-C3-C4-C5 66°; C3-C4-C5-O6 -138°; C4-C5-N7-C8 -132°; N7-C8-C9-C10 -101°; hydrogen bond O12-H···O6 1.76 Å | 0.42
- 3: C1-C2-C3-C4 -112°; C2-C3-C4-C5 -66°; C3-C4-C5-O6 -15°; C4-C5-N7-C8 -126°; N7-C8-C9-C10 -101°; hydrogen bond O12-H···O6 1.77 Å | 2.90
- 4: C1-C2-C3-C4 -117°; C2-C3-C4-C5 -177°; C3-C4-C5-O6 12°; C4-C5-N7-C8 127°; N7-C8-C9-C10 101°; hydrogen bond O12-H···O6 1.77 Å | 4.26

## CN(Cc1ccccc1)C(=O)CC(N)=O

- 1: C1-N2-C3-C4 -73°; N2-C3-C4-C5 -67°; C1-N2-C10-O11 170°; N2-C10-C12-C13 94°; C10-C12-C13-N14 58° | 0.00
- 2: C1-N2-C3-C4 88°; N2-C3-C4-C5 7°; C1-N2-C10-O11 5°; N2-C10-C12-C13 -93°; C10-C12-C13-N14 -61° | 0.85
- 3: C1-N2-C3-C4 -74°; N2-C3-C4-C5 -76°; C1-N2-C10-O11 178°; N2-C10-C12-C13 -90°; C10-C12-C13-N14 -59° | 1.74
- 4: C1-N2-C3-C4 -74°; N2-C3-C4-C5 -62°; C1-N2-C10-O11 174°; N2-C10-C12-C13 -166°; C10-C12-C13-N14 -20°; hydrogen bond N14-H···O11 1.87 Å | 2.46
- 5: C1-N2-C3-C4 -69°; N2-C3-C4-C5 110°; C1-N2-C10-O11 172°; N2-C10-C12-C13 174°; C10-C12-C13-N14 15°; hydrogen bond N14-H···O11 1.88 Å | 2.92